**Computed bonds broken and formed (isolated molecules, 298.15 K, bond dissociation enthalpies in kcal/mol, from a machine-learned potential, ±0.5 kcal/mol)**

C=Cc1ncc(C=O)cn1 + Cl -> C=CCl + O=Cc1cncnc1
Broken: C-C in C=Cc1ncc(C=O)cn1 116.0, Cl-H in Cl 103.0
Formed: C-Cl in C=CCl 94.6, C-H in O=Cc1cncnc1 109.4
ΔH = 219.0 - 204.0 = 15.0 kcal/mol

CP(C)C1C=C1C#N + ClCl -> CP(CCl)C1C=C1C#N + Cl
Broken: C-H in CP(C)C1C=C1C#N 97.9, Cl-Cl in ClCl 57.8
Formed: C-Cl in CP(CCl)C1C=C1C#N 79.3, H-Cl in Cl 103.0
ΔH = 155.7 - 182.3 = -26.6 kcal/mol

CS(=O)(=O)CN=CCc1ccccc1 + Br -> Brc1ccccc1 + CC=NCS(C)(=O)=O
Broken: C-C in CS(=O)(=O)CN=CCc1ccccc1 92.5, Br-H in Br 87.2
Formed: C-Br in Brc1ccccc1 82.1, C-H in CC=NCS(C)(=O)=O 91.2
ΔH = 179.7 - 173.3 = 6.4 kcal/mol

N#CCC(N)CC(F)(F)F + Cl -> N#CCC(N)C(Cl)C(F)(F)F + [H][H]
Broken: C-H in N#CCC(N)CC(F)(F)F 101.9, Cl-H in Cl 103.0
Formed: C-Cl in N#CCC(N)C(Cl)C(F)(F)F 81.3, H-H in [H][H] 104.1
ΔH = 204.9 - 185.4 = 19.5 kcal/mol

COc1nccc(NC(C)=O)n1 + O -> CC(=O)Nc1ccnc(O)n1 + CO
Broken: C-O in COc1nccc(NC(C)=O)n1 107.8, O-H in O 118.6
Formed: C-O in CC(=O)Nc1ccnc(O)n1 118.4, O-H in CO 104.7
ΔH = 226.4 - 223.1 = 3.3 kcal/mol

O=Cc1cccc(C(=O)OCCO)c1 + OO -> O=Cc1cccc(C(=O)OCO)c1 + OCO
Broken: C-C in O=Cc1cccc(C(=O)OCCO)c1 87.1, O-O in OO 50.1
Formed: C-O in O=Cc1cccc(C(=O)OCO)c1 100.5, C-O in OCO 98.7
ΔH = 137.2 - 199.2 = -62.0 kcal/mol